Bond dissociation enthalpy by substituent (calculated, isolated molecules, 298.15 K, ±0.5 kcal/mol)

substituent,molecule,product,bond dissociation enthalpy (kcal/mol)
acetoxy,CC(=O)Oc1cc(S(C)(=O)=O)n[nH]1,CC(=O)OC1=CC(S(C)(=O)=O)=N[N]1 + [H],104.1
dimethylamino,CN(C)c1cc(S(C)(=O)=O)n[nH]1,CN(C)C1=CC(S(C)(=O)=O)=N[N]1 + [H],86.5
bromo,CS(=O)(=O)c1cc(Br)[nH]n1,CS(=O)(=O)C1=N[N]C(Br)=C1 + [H],105.3
phenyl,CS(=O)(=O)c1cc(-c2ccccc2)[nH]n1,CS(=O)(=O)C1=N[N]C(c2ccccc2)=C1 + [H],101.1
tert-butyl,CC(C)(C)c1cc(S(C)(=O)=O)n[nH]1,CC(C)(C)C1=CC(S(C)(=O)=O)=N[N]1 + [H],106.5
methylthio,CSc1cc(S(C)(=O)=O)n[nH]1,CSC1=CC(S(C)(=O)=O)=N[N]1 + [H],96.2
carbamoyl,CS(=O)(=O)c1cc(C(N)=O)[nH]n1,CS(=O)(=O)C1=N[N]C(C(N)=O)=C1 + [H],111.3
trifluoromethyl,CS(=O)(=O)c1cc(C(F)(F)F)[nH]n1,CS(=O)(=O)C1=N[N]C(C(F)(F)F)=C1 + [H],111.9
methyl,Cc1cc(S(C)(=O)=O)n[nH]1,CC1=CC(S(C)(=O)=O)=N[N]1 + [H],107.1
formyl,CS(=O)(=O)c1cc(C=O)[nH]n1,CS(=O)(=O)C1=N[N]C(C=O)=C1 + [H],113.4
acetyl,CC(=O)c1cc(S(C)(=O)=O)n[nH]1,CC(=O)C1=CC(S(C)(=O)=O)=N[N]1 + [H],113.2
mercapto,CS(=O)(=O)c1cc(S)[nH]n1,CS(=O)(=O)C1=N[N]C(S)=C1 + [H],100.5
H,CS(=O)(=O)c1cc[nH]n1,CS(=O)(=O)C1=N[N]C=C1 + [H],111.1
amino,CS(=O)(=O)c1cc(N)[nH]n1,CS(=O)(=O)C1=N[N]C(N)=C1 + [H],91.1
acetamido,CC(=O)Nc1cc(S(C)(=O)=O)n[nH]1,CC(=O)NC1=CC(S(C)(=O)=O)=N[N]1 + [H],99.6
benzyl,CS(=O)(=O)c1cc(Cc2ccccc2)[nH]n1,CS(=O)(=O)C1=N[N]C(Cc2ccccc2)=C1 + [H],107.6
hydroxy,CS(=O)(=O)c1cc(O)[nH]n1,CS(=O)(=O)C1=N[N]C(O)=C1 + [H],97.6
hydroxymethyl,CS(=O)(=O)c1cc(CO)[nH]n1,CS(=O)(=O)C1=N[N]C(CO)=C1 + [H],108.9
aminomethyl,CS(=O)(=O)c1cc(CN)[nH]n1,CS(=O)(=O)C1=N[N]C(CN)=C1 + [H],109.1
carboxy,CS(=O)(=O)c1cc(C(=O)O)[nH]n1,CS(=O)(=O)C1=N[N]C(C(=O)O)=C1 + [H],115.1
chloro,CS(=O)(=O)c1cc(Cl)[nH]n1,CS(=O)(=O)C1=N[N]C(Cl)=C1 + [H],105.8
nitro,CS(=O)(=O)c1cc([N+](=O)[O-])[nH]n1,CS(=O)(=O)C1=N[N]C([N+](=O)[O-])=C1 + [H],114.7
ethynyl,C#Cc1cc(S(C)(=O)=O)n[nH]1,C#CC1=CC(S(C)(=O)=O)=N[N]1 + [H],105.6
isopropyl,CC(C)c1cc(S(C)(=O)=O)n[nH]1,CC(C)C1=CC(S(C)(=O)=O)=N[N]1 + [H],106.8
fluoro,CS(=O)(=O)c1cc(F)[nH]n1,CS(=O)(=O)C1=N[N]C(F)=C1 + [H],103.6
cyano,CS(=O)(=O)c1cc(C#N)[nH]n1,CS(=O)(=O)C1=N[N]C(C#N)=C1 + [H],110.3
methoxy,COc1cc(S(C)(=O)=O)n[nH]1,COC1=CC(S(C)(=O)=O)=N[N]1 + [H],96.9
methoxycarbonyl,COC(=O)c1cc(S(C)(=O)=O)n[nH]1,COC(=O)C1=CC(S(C)(=O)=O)=N[N]1 + [H],115.3
vinyl,C=Cc1cc(S(C)(=O)=O)n[nH]1,C=CC1=CC(S(C)(=O)=O)=N[N]1 + [H],101.5
cyclopropyl,CS(=O)(=O)c1cc(C2CC2)[nH]n1,CS(=O)(=O)C1=N[N]C(C2CC2)=C1 + [H],103.4
ethyl,CCc1cc(S(C)(=O)=O)n[nH]1,CCC1=CC(S(C)(=O)=O)=N[N]1 + [H],106.7

substituent,molecule,product,bond dissociation enthalpy (kcal/mol)
acetyl,C=CCC(O)C(C)=O,C=C[CH]C(O)C(C)=O + [H],86.8
cyano,C=CCC(O)C#N,C=C[CH]C(O)C#N + [H],89.0
2-oxopropyl,C=CCC(O)CC(C)=O,C=C[CH]C(O)CC(C)=O + [H],86.4
carboxymethyl,C=CCC(O)CC(=O)O,C=C[CH]C(O)CC(=O)O + [H],87.4
fluoromethyl,C=CCC(O)CF,C=C[CH]C(O)CF + [H],87.8
aminomethyl,C=CCC(O)CN,C=C[CH]C(O)CN + [H],87.1
trimethylsilyl,C=CCC(O)[Si](C)(C)C,C=C[CH]C(O)[Si](C)(C)C + [H],84.4
mercapto,C=CCC(O)S,C=C[CH]C(O)S + [H],87.1
H,C=CCCO,C=C[CH]CO + [H],87.6
bromo,C=CCC(O)Br,C=C[CH]C(O)Br + [H],87.0

substituent,molecule,product,bond dissociation enthalpy (kcal/mol)
methoxycarbonyl,COC(=O)CC(C)(C)NC(C)=O,[CH2]C(C)(CC(=O)OC)NC(C)=O + [H],103.1
methyl,CCC(C)(C)NC(C)=O,[CH2]C(C)(CC)NC(C)=O + [H],102.8
cyclopropyl,CC(=O)NC(C)(C)CC1CC1,[CH2]C(C)(CC1CC1)NC(C)=O + [H],103.0
acetoxy,CC(=O)NC(C)(C)COC(C)=O,[CH2]C(C)(COC(C)=O)NC(C)=O + [H],103.3
aminomethyl,CC(=O)NC(C)(C)CCN,[CH2]C(C)(CCN)NC(C)=O + [H],100.7
methoxy,COCC(C)(C)NC(C)=O,[CH2]C(C)(COC)NC(C)=O + [H],102.8
phenyl,CC(=O)NC(C)(C)Cc1ccccc1,[CH2]C(C)(Cc1ccccc1)NC(C)=O + [H],102.9
trifluoromethyl,CC(=O)NC(C)(C)CC(F)(F)F,[CH2]C(C)(CC(F)(F)F)NC(C)=O + [H],103.3
hydroxymethyl,CC(=O)NC(C)(C)CCO,[CH2]C(C)(CCO)NC(C)=O + [H],103.4
carboxy,CC(=O)NC(C)(C)CC(=O)O,[CH2]C(C)(CC(=O)O)NC(C)=O + [H],103.4
chloro,CC(=O)NC(C)(C)CCl,[CH2]C(C)(CCl)NC(C)=O + [H],103.0
hydroxy,CC(=O)NC(C)(C)CO,[CH2]C(C)(CO)NC(C)=O + [H],103.3
carbamoyl,CC(=O)NC(C)(C)CC(N)=O,[CH2]C(C)(CC(N)=O)NC(C)=O + [H],103.4
vinyl,C=CCC(C)(C)NC(C)=O,[CH2]C(C)(CC=C)NC(C)=O + [H],103.0
fluoro,CC(=O)NC(C)(C)CF,[CH2]C(C)(CF)NC(C)=O + [H],103.1
H,CC(=O)NC(C)(C)C,[CH2]C(C)(C)NC(C)=O + [H],103.2
cyano,CC(=O)NC(C)(C)CC#N,[CH2]C(C)(CC#N)NC(C)=O + [H],103.8
ethynyl,C#CCC(C)(C)NC(C)=O,C#CCC([CH2])(C)NC(C)=O + [H],103.5
formyl,CC(=O)NC(C)(C)CC=O,[CH2]C(C)(CC=O)NC(C)=O + [H],103.4
mercapto,CC(=O)NC(C)(C)CS,[CH2]C(C)(CS)NC(C)=O + [H],103.3
tert-butyl,CC(=O)NC(C)(C)CC(C)(C)C,[CH2]C(C)(CC(C)(C)C)NC(C)=O + [H],102.0
amino,CC(=O)NC(C)(C)CN,[CH2]C(C)(CN)NC(C)=O + [H],103.3
bromo,CC(=O)NC(C)(C)CBr,[CH2]C(C)(CBr)NC(C)=O + [H],102.9
isopropyl,CC(=O)NC(C)(C)CC(C)C,[CH2]C(C)(CC(C)C)NC(C)=O + [H],102.8
acetamido,CC(=O)NCC(C)(C)NC(C)=O,[CH2]C(C)(CNC(C)=O)NC(C)=O + [H],103.2
dimethylamino,CC(=O)NC(C)(C)CN(C)C,[CH2]C(C)(CN(C)C)NC(C)=O + [H],101.1
methylthio,CSCC(C)(C)NC(C)=O,[CH2]C(C)(CSC)NC(C)=O + [H],102.7
ethyl,CCCC(C)(C)NC(C)=O,[CH2]C(C)(CCC)NC(C)=O + [H],103.3
acetyl,CC(=O)CC(C)(C)NC(C)=O,[CH2]C(C)(CC(C)=O)NC(C)=O + [H],103.2
methylsulfonyl,CC(=O)NC(C)(C)CS(C)(=O)=O,[CH2]C(C)(CS(C)(=O)=O)NC(C)=O + [H],103.7
nitro,CC(=O)NC(C)(C)C[N+](=O)[O-],[CH2]C(C)(C[N+](=O)[O-])NC(C)=O + [H],103.4
benzyl,CC(=O)NC(C)(C)CCc1ccccc1,[CH2]C(C)(CCc1ccccc1)NC(C)=O + [H],102.5